**Calculated reaction enthalpies from bond strengths (isolated molecules, 298.15 K, bond dissociation enthalpies in kJ/mol, ±2 kJ/mol)**

CC(C)c1cc(CC(=O)O)n[nH]1 + hydrogen fluoride (F) → CC(C)c1cc(F)n[nH]1 + acetic acid (CC(=O)O): ΔH 53.2 kJ/mol
  broken: C-C in CC(C)c1cc(CC(=O)O)n[nH]1 437.5, F-H in hydrogen fluoride (F) 570.3
  formed: C-F in CC(C)c1cc(F)n[nH]1 542.0, C-H in acetic acid (CC(=O)O) 412.6